Conformers of CS[C@@]1(Cc2nc(C#N)c([C@H](C)c3cccnn3)[nH]2)CCNCO1, computed (gas phase, atoms numbered as in the SMILES, hydrogens last, from a machine-learned potential, ±0.1 kcal/mol):

conformer: shape | energy above the lowest (kcal/mol)
1: C1-S2-C3-C4 -50°; S2-C3-C4-C5 -49°; C3-C4-C5-N6 128°; C7-C10-C11-C12 -100°; C10-C11-C13-C14 -123°; S2 on C3 axial; C4 on C3 equatorial; hydrogen bond N19-H···O24 2.28 Å | 0.00
2: C1-S2-C3-C4 64°; S2-C3-C4-C5 71°; C3-C4-C5-N6 126°; C7-C10-C11-C12 50°; C10-C11-C13-C14 91°; S2 on C3 axial; C4 on C3 equatorial | 1.76
3: C1-S2-C3-C4 -97°; S2-C3-C4-C5 64°; C3-C4-C5-N6 95°; C7-C10-C11-C12 32°; C10-C11-C13-C14 90°; S2 on C3 axial; C4 on C3 equatorial | 2.77
4: C1-S2-C3-C4 65°; S2-C3-C4-C5 176°; C3-C4-C5-N6 -132°; C7-C10-C11-C12 -2°; C10-C11-C13-C14 108°; S2 on C3 axial; C4 on C3 equatorial; hydrogen bond N19-H···O24 2.19 Å | 3.46
5: C1-S2-C3-C4 68°; S2-C3-C4-C5 71°; C3-C4-C5-N6 120°; C7-C10-C11-C12 83°; C10-C11-C13-C14 -40°; S2 on C3 axial; C4 on C3 equatorial | 5.09